Calculated geometry and vibrations (isolated molecules, Å, at the energy minimum)

**CC(C)(C)ON[C@@H]1C[C@@H](N)[C@H]1Oc1cc(C(F)F)cnn1, C13H20F2N4O2**

Vibrational wavenumbers, cm⁻¹: 20, 23, 34, 40, 58, 66, 90, 105, 138, 158, 173, 197, 209, 212, 232, 246, 262, 268, 281, 318, 346, 362, 364, 383, 399, 413, 441, 469, 488, 512, 543, 557, 584, 628, 644, 706, 737, 757, 777, 810, 828, 866, 885, 906, 919, 928, 931, 933, 938, 946, 959, 963, 987, 1014, 1031, 1046, 1057, 1086, 1108, 1112, 1122, 1125, 1156, 1164, 1188, 1211, 1216, 1236, 1246, 1250, 1260, 1271, 1279, 1303, 1312, 1331, 1353, 1388, 1396, 1400, 1405, 1415, 1419, 1421, 1439, 1472, 1476, 1482, 1493, 1494, 1503, 1506, 1507, 1530, 1592, 1666, 1667, 3037, 3039, 3043, 3064, 3088, 3093, 3093, 3104, 3112, 3116, 3123, 3127, 3131, 3136, 3161, 3198, 3228, 3452, 3496, 3580
Zero-point energy: 883 kJ/mol
Entropy at 298.15 K (vibrations below 60 cm^-1 counted as 60): 632.1 J/(mol K)
Rotational constants (GHz): 0.535, 0.145, 0.121

41
C13H20F2N4O2
H -1.7398 3.0850 -1.7116
H 0.6338 -3.2011 3.1029
O 0.3334 1.4208 -1.2906
C 0.4245 -3.1899 2.0446
C -0.7883 3.4164 -2.1215
N 0.0653 -1.8855 0.0548
F 0.4386 -5.6201 3.2541
C 0.4720 0.3991 1.3906
C -0.0073 -4.1801 -0.0680
C 0.3729 -5.6957 1.9049
H -0.9794 4.0076 -3.0171
C 0.3711 1.5952 2.3717
H 2.0941 1.7897 -3.0998
H 0.1867 0.6670 4.1723
H 1.4141 3.2774 -3.7781
H 1.3166 2.0895 2.5820
H 1.2488 -6.2415 1.5553
C 0.2583 -4.3248 1.3057
O 0.4466 -0.8585 2.0734
H 0.0060 2.9411 0.6772
H -1.6836 0.4227 1.0564
H -1.5499 1.0276 -3.2247
H 0.0546 0.4913 -3.7543
H -1.2361 0.9706 3.4607
N -0.0971 -3.0089 -0.6646
N -0.8927 0.8780 -0.7724
C 0.0816 2.2180 -2.4646
H 1.9422 3.2354 -2.0900
C 0.3086 -1.9709 1.3491
H -0.2899 4.0533 -1.3909
C 1.4721 2.6571 -2.8845
C -0.7904 0.9158 0.6676
C -0.5462 2.2826 1.3406
H -0.6784 1.9397 -4.4609
H -1.4099 2.8004 1.7509
H 1.3436 0.4505 0.7396
H -0.1613 -5.0403 -0.7042
H -0.8309 -0.1058 -1.0264
N -0.3147 1.3563 3.6269
F -0.7244 -6.4275 1.5859
C -0.5649 1.3628 -3.5432

**CC(C)(C)ON[C@@H]1C[C@H](N)[C@H]1Oc1cc(C(F)F)cnn1, C13H20F2N4O2**

Vibrational wavenumbers, cm⁻¹: 18, 24, 35, 38, 58, 71, 89, 101, 142, 159, 170, 193, 208, 225, 259, 263, 268, 272, 278, 312, 342, 348, 354, 386, 407, 420, 458, 474, 488, 500, 527, 556, 579, 622, 624, 649, 710, 756, 776, 809, 840, 866, 886, 897, 918, 924, 931, 934, 940, 960, 984, 985, 995, 1029, 1045, 1057, 1066, 1081, 1100, 1112, 1123, 1134, 1157, 1178, 1191, 1200, 1212, 1229, 1237, 1246, 1250, 1279, 1280, 1299, 1306, 1332, 1368, 1388, 1397, 1400, 1405, 1413, 1421, 1436, 1437, 1471, 1473, 1476, 1492, 1495, 1498, 1503, 1506, 1529, 1592, 1665, 1672, 3038, 3041, 3045, 3057, 3072, 3082, 3092, 3098, 3114, 3118, 3126, 3129, 3129, 3138, 3151, 3202, 3227, 3448, 3494, 3575
Zero-point energy: 883 kJ/mol
Entropy at 298.15 K (vibrations below 60 cm^-1 counted as 60): 631.2 J/(mol K)
Rotational constants (GHz): 0.646, 0.117, 0.110

41
C13H20F2N4O2
N -2.1958 0.2581 0.0271
N 1.2663 -1.6957 -2.2737
C -3.7803 -2.1381 0.0071
C -3.0570 -1.5933 1.2270
F 4.2580 4.9775 0.3358
H -1.8202 -3.3330 1.5058
H 2.2194 -1.4661 -2.0182
N 2.9303 0.3013 -0.4911
C 4.8860 1.4114 -0.0122
H -1.3637 1.3111 -1.5146
H -4.3434 0.1298 1.4257
H -4.8125 -1.2466 2.4264
H 0.4888 -0.4994 0.0975
O 0.9381 1.4383 -0.5041
H 0.9685 -2.4232 -1.6360
H -1.6540 -0.6995 -2.9683
C 2.8654 2.6558 0.0030
H -4.0749 -1.3253 -0.6530
C 4.9934 3.8627 0.5577
H 5.9591 1.3352 0.0910
F 6.1208 3.9551 -0.1908
C -1.0863 -0.7849 -2.0469
H -2.0598 1.0492 0.6513
C 0.2921 0.1804 -0.7312
H 2.2693 3.5481 0.1162
H -3.4148 -0.2655 2.8860
C -2.5092 -2.7190 2.0843
O -1.8659 -0.8778 0.8355
H -4.6746 -2.6786 0.3171
H -1.2893 -1.7439 -1.5725
C -1.2013 0.3519 -1.0197
H 5.2904 3.8607 1.6063
H -1.9782 -2.3167 2.9457
H -3.3238 -3.3493 2.4382
C 4.2207 2.6375 0.1659
H 0.6772 0.2113 -2.8585
C 0.4347 -0.5334 -2.0979
C -3.9629 -0.6831 2.0414
C 2.2635 1.4291 -0.3333
H -3.1378 -2.8254 -0.5424
N 4.2634 0.2932 -0.3274